## Enthalpies of homolysis, calculated (gas phase, 298.15 K, ±0.5 kcal/mol)

### C#CCCC(=O)OC(C)CS(C)(=O)=O

bond: radicals formed, enthalpy of homolysis (kcal/mol)
C-C: [C]#C + [CH2]CC(=O)OC(C)CS(C)(=O)=O, 125.1
C-C: C#C[CH2] + [CH2]C(=O)OC(C)CS(C)(=O)=O, 76.1
C-C: C#CC[CH2] + CC(CS(C)(=O)=O)O[C]=O, 95.6
C-O: C#CCC[C]=O + CC([O])CS(C)(=O)=O, 101.6
C-O: C#CCCC([O])=O + C[CH]CS(C)(=O)=O, 89.6
C-C: C#CCCC(=O)O[CH]CS(C)(=O)=O + [CH3], 89.9
C-C: C#CCCC(=O)O[CH]C + [CH2]S(C)(=O)=O, 92.2
C-S: C#CCCC(=O)OC([CH2])C + C[S](=O)=O, 72.9
C-S: C#CCCC(=O)OC(C)C[S](=O)=O + [CH3], 72.9
C-H: [C]#CCCC(=O)OC(C)CS(C)(=O)=O + [H], 133.3
C-H: C#C[CH]CC(=O)OC(C)CS(C)(=O)=O + [H], 89.6
C-H: C#CC[CH]C(=O)OC(C)CS(C)(=O)=O + [H], 95.9
C-H: C#CCCC(=O)O[C](C)CS(C)(=O)=O + [H], 97.3
C-H: C#CCCC(=O)OC([CH2])CS(C)(=O)=O + [H], 103.7
C-H: C#CCCC(=O)OC(C)[CH]S(C)(=O)=O + [H], 100.9
C-H: C#CCCC(=O)OC(C)CS([CH2])(=O)=O + [H], 104.2

### CC(=O)OC(N)C(=O)OCF

C-C: [CH3] + NC(O[C]=O)C(=O)OCF, 94.2
C-O: C[C]=O + NC([O])C(=O)OCF, 100.0
C-O: CC([O])=O + N[CH]C(=O)OCF, 69.4
C-N: CC(=O)O[CH]C(=O)OCF + [NH2], 82.1
C-C: CC(=O)O[CH]N + O=[C]OCF, 86.4
C-O: CC(=O)OC(N)[C]=O + [O]CF, 93.9
C-O: CC(=O)OC(N)C([O])=O + [CH2]F, 93.4
C-F: [CH2]OC(=O)C(N)OC(C)=O + [F], 114.1
C-H: [CH2]C(=O)OC(N)C(=O)OCF + [H], 97.7
C-H: CC(=O)O[C](N)C(=O)OCF + [H], 84.4
N-H: CC(=O)OC([NH])C(=O)OCF + [H], 104.2
C-H: CC(=O)OC(N)C(=O)O[CH]F + [H], 101.1

### CC(=O)c1cc([N+](=O)[O-])on1

C-C: [CH3] + O=[C]c1cc([N+](=O)[O-])on1, 90.2
C-C: C[C]=O + O=[N+]([O-])c1c[c]no1, 101.8
C-H: [CH2]C(=O)c1cc([N+](=O)[O-])on1 + [H], 95.8
C-H: CC(=O)c1[c]c([N+](=O)[O-])on1 + [H], 124.8
C-N: CC(=O)c1c[c]on1 + O=[N+][O-], 69.3

### Cc1nc(C=O)cc([N+](=O)[O-])n1

C-C: [CH3] + O=Cc1cc([N+](=O)[O-])n[c]n1, 105.8
C-C: Cc1n[c]cc([N+](=O)[O-])n1 + [CH]=O, 91.6
C-H: [CH2]c1nc(C=O)cc([N+](=O)[O-])n1 + [H], 92.5
C-H: Cc1nc([C]=O)cc([N+](=O)[O-])n1 + [H], 93.8
C-H: Cc1nc(C=O)[c]c([N+](=O)[O-])n1 + [H], 119.0
C-N: Cc1n[c]cc(C=O)n1 + O=[N+][O-], 62.7

### CSCC(O)[Si](C)(C)C

C-S: [CH3] + C[Si](C)(C)C(O)C[S], 74.0
C-S: C[S] + [CH2]C(O)[Si](C)(C)C, 72.8
C-C: [CH2]SC + C[Si](C)(C)[CH]O, 75.7
C-O: CSC[CH][Si](C)(C)C + [OH], 90.3
C-Si: CSC[CH]O + C[Si](C)C, 81.4
C-Si: CSCC(O)[Si](C)C + [CH3], 93.0
C-H: [CH2]SCC(O)[Si](C)(C)C + [H], 93.9
C-H: CS[CH]C(O)[Si](C)(C)C + [H], 92.8
C-H: CSC[C](O)[Si](C)(C)C + [H], 87.0
O-H: CSCC([O])[Si](C)(C)C + [H], 95.4
C-H: [CH2][Si](C)(C)C(O)CSC + [H], 100.9